Reaction enthalpies from bond strengths (computed, isolated molecules, 298.15 K, bond dissociation enthalpies in kcal/mol, machine-learned potential, ±0.5 kcal/mol)

C#CCC=CS(C)(=O)=O + hydrogen chloride, Cl → chloroacetylene, C#CCl + CC=CS(C)(=O)=O
Broken: C-C in C#CCC=CS(C)(=O)=O 110.6, Cl-H in hydrogen chloride, Cl 103.0
Formed: C-Cl in chloroacetylene, C#CCl 109.6, C-H in CC=CS(C)(=O)=O 88.1
ΔH = 213.6 - 197.7 = 15.9 kcal/mol